Electron affinities of radicals (calculated, gas phase, 298.15 K, ±2 kJ/mol):

| radical | anion | electron affinity (kJ/mol) |
| --- | --- | --- |
| CN(C=C[NH])CCF | CN(C=C[NH-])CCF | 90.9 |
| [CH2]C(=O)N(C)CC1CC1 | [CH2-]C(=O)N(C)CC1CC1 | 156.8 |
| C#C[C](O)C(=O)OCO | C#C[C-](O)C(=O)OCO | 184.3 |
| NC[C](O)C(=O)CBr | NC[C-](O)C(=O)CBr | 191.9 |
| O=C[CH]C=CC1CO1 | O=C[CH-]C=CC1CO1 | 201.4 |
| NCC(O)C(=O)[CH]Br | NCC(O)C(=O)[CH-]Br | 257.1 |
| NCC([O])C(=O)CBr | NCC([O-])C(=O)CBr | 275.1 |
| [O]B(O)C1C=CCOO1 | [O-]B(O)C1C=CCOO1 | 298.4 |
| C#CC([O])C(=O)OCO | C#CC([O-])C(=O)OCO | 342.7 |
| [C]#CC(O)C(=O)OCO | [C-]#CC(O)C(=O)OCO | 345.9 |